Proton affinities, calculated (gas phase, 298.15 K, machine-learned potential, ±0.5 kcal/mol)

CCC1c2ncc(OC)cc2NCC1SC

ion formed,atom,proton affinity (kcal/mol)
CCC1c2[nH+]cc(OC)cc2NCC1SC,N,237.6
CCC1c2ncc(OC)cc2[NH2+]CC1SC,N,223.6
CCC1c2ncc(OC)cc2NCC1[SH+]C,S,212.8
CCC1c2ncc([OH+]C)cc2NCC1SC,O,190.9

CC(C)C1CC(=O)N(N(C)C)C1

ion formed,atom,proton affinity (kcal/mol)
CC(C)C1CC(=[OH+])N(N(C)C)C1,O,225.8
CC(C)C1CC(=O)N([NH+](C)C)C1,N,225.3

CC(C)c1ccc(N(C)C)o1

ion formed,atom,proton affinity (kcal/mol)
CC(C)c1ccc([NH+](C)C)o1,N,220.6